Bonds broken and formed (calculated, isolated molecules, 298.15 K, bond dissociation enthalpies in kcal/mol, ±0.6 kcal/mol)

CC(=O)NCC=CCc1ccccc1 + ClCl (chlorine) → Cl (hydrogen chloride) + CC(=O)NCC=CCc1ccc(Cl)cc1; broken H-C in CC(=O)NCC=CCc1ccccc1 112.8, Cl-Cl in ClCl (chlorine) 57.8; formed H-Cl in Cl (hydrogen chloride) 103.0, C-Cl in CC(=O)NCC=CCc1ccc(Cl)cc1 96.9; ΔH 170.6 - 199.9 = -29.3 kcal/mol